## Calculated tautomers (gas phase, 298.15 K, machine-learned potential, ±0.4 kcal/mol)

tautomer A,tautomer B,ΔH (A to B) (kcal/mol),ΔG (A to B) (kcal/mol)
NCOC(=O)CBr,NCOC(O)=CBr,22.7,23.3
NCOC(=O)CC(F)(F)F,NCOC(O)=CC(F)(F)F,23.8,23.3